Calculated reaction enthalpies from bond strengths (isolated molecules, 298.15 K, bond dissociation enthalpies in kJ/mol, ±2 kJ/mol)

CS(=O)(=O)NCC1CC1 + F (hydrogen fluoride) → FC1CC1 (fluorocyclopropane) + CNS(C)(=O)=O: ΔH 67.0 kJ/mol
  broken: C-C in CS(=O)(=O)NCC1CC1 397.3, F-H in F (hydrogen fluoride) 570.3
  formed: C-F in FC1CC1 (fluorocyclopropane) 501.2, C-H in CNS(C)(=O)=O 399.4

CC(C#N)C(F)(F)F + C (methane) → CC(C)C#N + FC(F)F (fluoroform): ΔH 15.5 kJ/mol
  broken: C-C in CC(C#N)C(F)(F)F 365.7, C-H in C (methane) 438.0
  formed: C-C in CC(C)C#N 342.1, C-H in FC(F)F (fluoroform) 446.1

ClCC1C2CCCC12 + [H][H] (hydrogen) → Cl (hydrogen chloride) + CC1C2CCCC12: ΔH -62.7 kJ/mol
  broken: Cl-C in ClCC1C2CCCC12 343.7, H-H in [H][H] (hydrogen) 435.4
  formed: Cl-H in Cl (hydrogen chloride) 431.1, C-H in CC1C2CCCC12 410.7

c1cnc2ocnc2c1 + ClCl (chlorine) → Cl (hydrogen chloride) + Clc1ccnc2ocnc12: ΔH -115.5 kJ/mol
  broken: H-C in c1cnc2ocnc2c1 478.0, Cl-Cl in ClCl (chlorine) 242.0
  formed: H-Cl in Cl (hydrogen chloride) 431.1, C-Cl in Clc1ccnc2ocnc12 404.4